**Calculated electron affinities of radicals (isolated molecules, 298.15 K, machine-learned potential, ±1.8 kJ/mol)**

radical: anion | electron affinity (kJ/mol)
- O=C[C](O)C(O)[SiH3]: O=C[C-](O)C(O)[SiH3] | 188
- [O]C([SiH3])C(O)C=O: O=CC(O)C([O-])[SiH3] | 266
- [O]C(C=O)C(O)[SiH3]: O=CC([O-])C(O)[SiH3] | 309